Reaction enthalpies from bond strengths, computed (isolated molecules, 298.15 K, bond dissociation enthalpies in kJ/mol, from a machine-learned potential, ±2 kJ/mol)

CC(=O)OC1CC(C(C)(C)C)CCC1=O + hydrogen chloride (Cl) -> acetyl chloride (CC(=O)Cl) + CC(C)(C)C1CCC(=O)C(O)C1: ΔH 41.5 kJ/mol
  broken: C-O in CC(=O)OC1CC(C(C)(C)C)CCC1=O 413.8, Cl-H in hydrogen chloride (Cl) 431.1
  formed: C-Cl in acetyl chloride (CC(=O)Cl) 352.4, O-H in CC(C)(C)C1CCC(=O)C(O)C1 451.0

CSc1cccc(CCN)c1 + methane (C) -> dimethyl sulfide (CSC) + NCCc1ccccc1: ΔH 24.8 kJ/mol
  broken: S-C in CSc1cccc(CCN)c1 361.7, C-H in methane (C) 438.0
  formed: S-C in dimethyl sulfide (CSC) 304.5, C-H in NCCc1ccccc1 470.4

NCC=C=COc1ccccc1 + hydrogen chloride (Cl) -> NCC=C=COc1ccc(Cl)cc1 + hydrogen ([H][H]): ΔH 64.1 kJ/mol
  broken: C-H in NCC=C=COc1ccccc1 474.4, Cl-H in hydrogen chloride (Cl) 431.1
  formed: C-Cl in NCC=C=COc1ccc(Cl)cc1 406.0, H-H in hydrogen ([H][H]) 435.4